Bond dissociation enthalpy by substituent (calculated, isolated molecules, 298.15 K, machine-learned potential, ±2 kJ/mol)

substituent: molecule; product; bond dissociation enthalpy (kJ/mol)
ethyl: CCc1cscc1OC(C)=O; CCc1cs[c]c1OC(C)=O + [H]; 492.6
bromo: CC(=O)Oc1cscc1Br; CC(=O)Oc1[c]scc1Br + [H]; 492.7
cyano: CC(=O)Oc1cscc1C#N; CC(=O)Oc1[c]scc1C#N + [H]; 495.2
amino: CC(=O)Oc1cscc1N; CC(=O)Oc1[c]scc1N + [H]; 496.4
methoxycarbonyl: COC(=O)c1cscc1OC(C)=O; COC(=O)c1cs[c]c1OC(C)=O + [H]; 502.3